# Proton affinities (computed, gas phase, 298.15 K, from a machine-learned potential, ±1.9 kJ/mol)

## COCC(C)N=[N+]=[N-]

| ion formed | atom | proton affinity (kJ/mol) |
| --- | --- | --- |
| C[OH+]CC(C)N=[N+]=[N-] | O | 829.0 |

## COc1ccc(CCN=[N+]=[N-])cc1

| ion formed | atom | proton affinity (kJ/mol) |
| --- | --- | --- |
| C[OH+]c1ccc(CCN=[N+]=[N-])cc1 | O | 788.3 |

## CSC(C)N=[N+]=[N-]

| ion formed | atom | proton affinity (kJ/mol) |
| --- | --- | --- |
| C[SH+]C(C)N=[N+]=[N-] | S | 819.6 |

## CSCCN=[N+]=[N-]

| ion formed | atom | proton affinity (kJ/mol) |
| --- | --- | --- |
| C[SH+]CCN=[N+]=[N-] | S | 842.2 |